## Calculated bond dissociation enthalpies of N#CCC(=S)OCO (isolated molecules, 298.15 K, ±0.5 kcal/mol)

{"bond": "C-C", "radicals_formed": "[C]#N + [CH2]C(=S)OCO", "bond_dissociation_enthalpy_kcal_per_mol": 105.8}
{"bond": "C-C", "radicals_formed": "[CH2]C#N + OCO[C]=S", "bond_dissociation_enthalpy_kcal_per_mol": 79.4}
{"bond": "C-O", "radicals_formed": "N#CC[C]=S + [O]CO", "bond_dissociation_enthalpy_kcal_per_mol": 95.4}
{"bond": "C-O", "radicals_formed": "N#CCC([O])=S + [CH2]O", "bond_dissociation_enthalpy_kcal_per_mol": 68.2}
{"bond": "C-O", "radicals_formed": "[CH2]OC(=S)CC#N + [OH]", "bond_dissociation_enthalpy_kcal_per_mol": 100.6}
{"bond": "C-H", "radicals_formed": "N#C[CH]C(=S)OCO + [H]", "bond_dissociation_enthalpy_kcal_per_mol": 85.3}
{"bond": "C-H", "radicals_formed": "N#CCC(=S)O[CH]O + [H]", "bond_dissociation_enthalpy_kcal_per_mol": 98.9}
{"bond": "O-H", "radicals_formed": "N#CCC(=S)OC[O] + [H]", "bond_dissociation_enthalpy_kcal_per_mol": 105.4}